**Bond lengths and angles (computed, isolated molecules, atoms numbered as in the SMILES, hydrogens last)**

CC[P@](C)[C@H]1[C@@H](OC)O[C@@]1(NC)C(=O)O

{"bond": "C1-C2", "length_angstrom": 1.524}
{"bond": "C2-P3", "length_angstrom": 1.849}
{"bond": "P3-C4", "length_angstrom": 1.838}
{"bond": "P3-C5", "length_angstrom": 1.855}
{"bond": "C5-C6", "length_angstrom": 1.533}
{"bond": "C6-O7", "length_angstrom": 1.372}
{"bond": "O7-C8", "length_angstrom": 1.422}
{"bond": "C6-O9", "length_angstrom": 1.452}
{"bond": "O9-C10", "length_angstrom": 1.442}
{"bond": "C10-N11", "length_angstrom": 1.435}
{"bond": "N11-C12", "length_angstrom": 1.463}
{"bond": "C10-C13", "length_angstrom": 1.536}
{"bond": "C13=O14", "length_angstrom": 1.202}
{"bond": "C13-O15", "length_angstrom": 1.331}
{"bond": "C10-C5", "length_angstrom": 1.544}

{"angle": "C1-C2-P3", "value_degrees": 119.3}
{"angle": "C2-P3-C4", "value_degrees": 100.9}
{"angle": "C2-P3-C5", "value_degrees": 100.3}
{"angle": "C4-P3-C5", "value_degrees": 97.6}
{"angle": "P3-C5-C6", "value_degrees": 116.1}
{"angle": "P3-C5-C10", "value_degrees": 118.1}
{"angle": "C6-C5-C10", "value_degrees": 84.4}
{"angle": "C5-C6-O7", "value_degrees": 115.1}
{"angle": "C5-C6-O9", "value_degrees": 91.9}
{"angle": "O7-C6-O9", "value_degrees": 112.8}
{"angle": "C6-O7-C8", "value_degrees": 112.4}
{"angle": "C6-O9-C10", "value_degrees": 91.1}
{"angle": "O9-C10-N11", "value_degrees": 111.2}
{"angle": "O9-C10-C13", "value_degrees": 109.9}

CC[P@](C)[C@@H]1[C@H](OC)O[C@]1(NC)C(=O)O

{"bond": "C1-C2", "length_angstrom": 1.526}
{"bond": "C2-P3", "length_angstrom": 1.845}
{"bond": "P3-C4", "length_angstrom": 1.837}
{"bond": "P3-C5", "length_angstrom": 1.854}
{"bond": "C5-C6", "length_angstrom": 1.529}
{"bond": "C6-O7", "length_angstrom": 1.379}
{"bond": "O7-C8", "length_angstrom": 1.420}
{"bond": "C6-O9", "length_angstrom": 1.444}
{"bond": "O9-C10", "length_angstrom": 1.488}
{"bond": "C10-N11", "length_angstrom": 1.405}
{"bond": "N11-C12", "length_angstrom": 1.459}
{"bond": "C10-C13", "length_angstrom": 1.540}
{"bond": "C13=O14", "length_angstrom": 1.198}
{"bond": "C13-O15", "length_angstrom": 1.332}
{"bond": "C10-C5", "length_angstrom": 1.541}

{"angle": "C1-C2-P3", "value_degrees": 111.6}
{"angle": "C2-P3-C4", "value_degrees": 100.2}
{"angle": "C2-P3-C5", "value_degrees": 96.9}
{"angle": "C4-P3-C5", "value_degrees": 96.9}
{"angle": "P3-C5-C6", "value_degrees": 118.2}
{"angle": "P3-C5-C10", "value_degrees": 119.1}
{"angle": "C6-C5-C10", "value_degrees": 86.1}
{"angle": "C5-C6-O7", "value_degrees": 113.2}
{"angle": "C5-C6-O9", "value_degrees": 92.3}
{"angle": "O7-C6-O9", "value_degrees": 112.9}
{"angle": "C6-O7-C8", "value_degrees": 112.4}
{"angle": "C6-O9-C10", "value_degrees": 91.3}
{"angle": "O9-C10-N11", "value_degrees": 115.7}
{"angle": "O9-C10-C13", "value_degrees": 108.9}